Electron affinities of radicals (calculated, isolated molecules, 298.15 K, ±3 kJ/mol):

radical: anion | electron affinity (kJ/mol)
- NC([N]C1CCCCN1)c1ccnc2cnnnc12: NC([N-]C1CCCCN1)c1ccnc2cnnnc12 | 196.2
- [NH]C(NCn1nc(F)c2c(C(F)(F)F)cnnc21)C1CCSC1: [NH-]C(NCn1nc(F)c2c(C(F)(F)F)cnnc21)C1CCSC1 | 197.8
- NC([N]S(=O)(=O)C1CCCCSC1)C1CCNCC1: NC([N-]S(=O)(=O)C1CCCCSC1)C1CCNCC1 | 315.4
- NC(NS(=O)(=O)[C]1CCCCSC1)C1CCNCC1: NC(NS(=O)(=O)[C-]1CCCCSC1)C1CCNCC1 | 212.9
- NC(NS(=O)(=O)C1CCCCSC1)C1CC[N]CC1: NC(NS(=O)(=O)C1CCCCSC1)C1CC[N-]CC1 | 114.3
- [NH]C(O)(C=NO)c1cc([N+](=O)[O-])cnn1: [NH-]C(O)(C=NO)c1cc([N+](=O)[O-])cnn1 | 244.5
- NC([O])(C=NO)c1cc([N+](=O)[O-])cnn1: NC([O-])(C=NO)c1cc([N+](=O)[O-])cnn1 | 333.5
- [NH]C(O)(OCC(F)(F)F)c1ocnc1Oc1nnsn1: [NH-]C(O)(OCC(F)(F)F)c1ocnc1Oc1nnsn1 | 276.1
- NC([O])(OCC(F)(F)F)c1ocnc1Oc1nnsn1: NC([O-])(OCC(F)(F)F)c1ocnc1Oc1nnsn1 | 373.8
- [NH]C(O)c1c[nH]nn1: [NH-]C(O)c1c[nH]nn1 | 155.2
- NC([O])c1c[nH]nn1: NC([O-])c1c[nH]nn1 | 235.6
- NC(O)C1=C[N]N=N1: NC(O)c1c[n-]nn1 | 358.4
- [NH]C(O)c1cn(C(=O)NC(=O)c2ncc[nH]2)nn1: [NH-]C(O)c1cn(C(=O)NC(=O)c2ncc[nH]2)nn1 | 181.2
- NC([O])c1cn(C(=O)NC(=O)c2ncc[nH]2)nn1: NC([O-])c1cn(C(=O)NC(=O)c2ncc[nH]2)nn1 | 257.0
- NC(O)c1cn(C(=O)[N]C(=O)c2ncc[nH]2)nn1: NC(O)c1cn(C(=O)[N-]C(=O)c2ncc[nH]2)nn1 | 428.1
- NC(O)c1cn(C(=O)NC(=O)C2=NC=C[N]2)nn1: NC(O)c1cn(C(=O)NC(=O)c2ncc[n-]2)nn1 | 368.0
- [NH]C(O)c1cncnn1: [NH-]C(O)c1cncnn1 | 189.4
- NC([O])c1cncnn1: NC([O-])c1cncnn1 | 280.7
- NC(OC(=O)n1cnnc1)C1=N[N]c2c1ccc1cccnc21: NC(OC(=O)n1cnnc1)c1n[n-]c2c1ccc1cccnc12 | 367.9
- NC(OCCCCl)SC1=NC=N[N]1: NC(OCCCCl)Sc1ncn[n-]1 | 326.5